Conformers (calculated, isolated molecules, atoms numbered as in the SMILES, hydrogens last, ±0.4 kJ/mol):

**O=C(N[C@H]1CCCNC1)c1ccsn1**

conformer: shape, relative energy (kJ/mol)
1: O1-C2-N3-C4 -2°; C2-N3-C4-C5 158°; O1-C2-C10-C11 -2°; N3 on C4 equatorial, 0.0
2: O1-C2-N3-C4 4°; C2-N3-C4-C5 85°; O1-C2-C10-C11 1°; N3 on C4 equatorial, 3.1
3: O1-C2-N3-C4 -3°; C2-N3-C4-C5 -61°; O1-C2-C10-C11 -3°; N3 on C4 equatorial, 5.9
4: O1-C2-N3-C4 -1°; C2-N3-C4-C5 -62°; O1-C2-C10-C11 -1°; N3 on C4 equatorial, 9.0
5: O1-C2-N3-C4 172°; C2-N3-C4-C5 164°; O1-C2-C10-C11 -3°; N3 on C4 equatorial, 25.4

**Fc1ccc(C[SiH2]c2ccccc2)cc1**

1: C4-C5-C6-Si7 -90°; C5-C6-Si7-C8 57°; C6-Si7-C8-C9 -81°, 0.0
2: C4-C5-C6-Si7 -91°; C5-C6-Si7-C8 55°; C6-Si7-C8-C9 -86°, 0.1
3: C4-C5-C6-Si7 -92°; C5-C6-Si7-C8 -57°; C6-Si7-C8-C9 -87°, 0.3
4: C4-C5-C6-Si7 -89°; C5-C6-Si7-C8 -180°; C6-Si7-C8-C9 89°, 5.0

**CC(=O)NCCC(Cl)Cl**

1: C1-C2-N4-C5 177°; C2-N4-C5-C6 77°; N4-C5-C6-C7 54°; C5-C6-C7-Cl8 58°, 0.0
2: C1-C2-N4-C5 178°; C2-N4-C5-C6 -77°; N4-C5-C6-C7 172°; C5-C6-C7-Cl8 61°, 3.1
3: C1-C2-N4-C5 -174°; C2-N4-C5-C6 -92°; N4-C5-C6-C7 76°; C5-C6-C7-Cl8 70°, 4.3
4: C1-C2-N4-C5 173°; C2-N4-C5-C6 -74°; N4-C5-C6-C7 -77°; C5-C6-C7-Cl8 65°, 4.5
5: C1-C2-N4-C5 174°; C2-N4-C5-C6 -90°; N4-C5-C6-C7 58°; C5-C6-C7-Cl8 156°, 6.1